# Computed interaction energies (gas phase, molecules kept rigid in the shapes that they have in contact, zero with the same shapes far apart, machine-learned potential, ±0.4 kJ/mol)

## pyridine, c1ccncc1 and dimethyl disulfide, CSSC, C···S

distance (Å),interaction energy (kJ/mol)
3.15,-10
3.35,-16
3.55,-17
3.75,-16
3.95,-15
4.25,-12
4.55,-9
5.05,-6
5.55,-4
6.55,-2
7.55,-1
9.55,0

## C#CCCN and methanol, CO, N···H

distance (Å),interaction energy (kJ/mol)
1.53,-15
1.73,-33
1.93,-37
2.13,-35
2.33,-30
2.63,-23
2.93,-17
3.43,-10
3.93,-6
4.93,-3
5.93,-1
7.93,0

## tetrahydrofuran, C1CCOC1 and butane, CCCC, O···C

distance (Å),interaction energy (kJ/mol)
3.04,-6
3.24,-12
3.44,-14
3.64,-13
3.84,-11
4.14,-8
4.44,-6
4.94,-4
5.44,-2
6.44,-1
7.44,0
9.44,0

## C[SiH2]CC(C)=O and acetylene, C#C, O···H

distance (Å),interaction energy (kJ/mol)
1.77,-9
1.97,-18
2.17,-20
2.37,-19
2.57,-17
2.87,-13
3.17,-10
3.67,-6
4.17,-4
5.17,-2
6.17,-1
8.17,0